Deprotonation enthalpies of CC(=O)CC(=O)C=Cc1ccc([N+](=O)[O-])cc1 (computed, isolated molecules, 298.15 K, machine-learned potential, ±0.6 kcal/mol)

ion formed: atom | deprotonation enthalpy (kcal/mol)
CC(=O)[CH-]C(=O)C=Cc1ccc([N+](=O)[O-])cc1: C | 328.8
[CH2-]C(=O)CC(=O)C=Cc1ccc([N+](=O)[O-])cc1: C | 349.5